# Tautomers (calculated, isolated molecules, 298.15 K, from a machine-learned potential, ±1.5 kJ/mol)

{"tautomer_a": "C#CCC(=CO)OC", "tautomer_b": "C#CCC(C=O)OC", "delta_h_a_to_b_kj_per_mol": -21.6, "delta_g_a_to_b_kj_per_mol": -25.0, "b_at_equilibrium": ">99"}
{"tautomer_a": "C=C(C)C(=CO)CCl", "tautomer_b": "C=C(C)C(C=O)CCl", "delta_h_a_to_b_kj_per_mol": -16.9, "delta_g_a_to_b_kj_per_mol": -19.3, "b_at_equilibrium": ">99"}
{"tautomer_a": "C=CC(C)=CO", "tautomer_b": "C=CC(C)C=O", "delta_h_a_to_b_kj_per_mol": -11.0, "delta_g_a_to_b_kj_per_mol": -13.1, "b_at_equilibrium": ">99"}
{"tautomer_a": "C=CC(=CO)CC#N", "tautomer_b": "C=CC(C=O)CC#N", "delta_h_a_to_b_kj_per_mol": -12.1, "delta_g_a_to_b_kj_per_mol": -17.0, "b_at_equilibrium": ">99"}